Distorted molecules: calculated positions (Å) and forces (eV/Å, ±0.009); atoms in the order of the SMILES, hydrogens last

# COc1ccc([C@](N)(O)CCO)cc1

Energy above the relaxed shape: 2.003 eV

atom x y z Fx Fy Fz
C1 -3.236 2.902 1.578 0.010 0.017 -0.003
O2 -1.904 2.625 1.964 -0.012 -0.019 -0.002
C3 -1.303 1.557 1.373 -0.019 0.024 0.010
C4 -1.900 0.752 0.406 0.000 -0.027 -0.033
C5 -1.188 -0.319 -0.130 -0.001 0.021 0.032
C6 0.111 -0.604 0.280 -0.056 -0.064 0.045
C7 0.877 -1.754 -0.358 -0.824 -1.207 0.157
N8 0.033 -2.926 -0.350 -0.104 -0.054 0.268
O9 2.072 -2.033 0.363 0.054 0.108 -0.081
C10 1.216 -1.436 -1.821 -0.909 -1.692 2.176
C11 1.950 -0.207 -1.709 1.877 1.904 -9.238
O12 3.268 -0.282 -1.390 1.625 -0.667 2.252
C13 0.692 0.210 1.252 -0.077 0.019 0.026
C14 -0.004 1.279 1.795 0.041 -0.030 -0.022
H15 -3.546 3.759 2.167 0.007 -0.003 -0.009
H16 -3.297 3.149 0.516 -0.002 -0.004 0.010
H17 -3.893 2.058 1.792 0.001 -0.005 0.000
H18 -2.907 0.939 0.067 0.006 0.002 0.005
H19 -1.660 -0.951 -0.870 -0.001 -0.007 -0.003
H20 0.574 -3.712 -0.689 0.008 -0.008 -0.001
H21 -0.222 -3.137 0.607 -0.032 -0.074 0.004
H22 2.766 -1.463 0.009 0.113 -0.131 0.164
H23 1.782 -2.276 -2.229 0.176 0.254 -0.006
H24 0.281 -1.362 -2.377 0.229 0.404 0.038
H25 1.442 0.688 -1.603 -0.965 1.451 1.526
H26 2.131 0.022 -3.097 -0.899 -0.231 2.677
H27 3.693 0.576 -1.376 -0.281 0.010 -0.025
H28 1.691 -0.010 1.597 0.030 -0.007 0.020
H29 0.439 1.907 2.554 0.007 0.013 0.015

# ClC/C=C\[C@H]1C[C@H]1c1ccc(Cl)cc1

Energy above the relaxed shape: 3.819 eV

atom x y z Fx Fy Fz
Cl1 -1.859 0.398 3.568 -0.706 -0.241 -0.217
C2 -0.064 0.545 3.590 -0.545 0.607 -0.407
C3 0.554 -0.485 2.579 0.183 8.114 -2.396
C4 1.024 0.067 1.345 -0.220 -6.944 3.760
C5 0.895 1.356 0.800 -0.722 -0.084 0.339
C6 1.698 1.628 -0.356 5.154 0.970 -3.768
C7 0.242 1.401 -0.585 -0.068 1.611 -0.630
C8 -0.154 0.097 -1.222 -3.134 1.599 -1.072
C9 0.253 -0.345 -2.456 6.688 6.588 2.671
C10 -0.011 -1.449 -3.025 -3.298 -4.187 -0.992
C11 -1.074 -2.068 -2.486 -4.627 -2.381 1.499
Cl12 -1.819 -3.453 -3.288 0.595 -0.089 -0.071
C13 -1.872 -1.617 -1.380 3.788 0.532 -3.415
C14 -1.393 -0.435 -0.907 -0.273 0.057 5.027
H15 0.113 0.392 4.633 0.723 -0.696 0.432
H16 0.016 1.685 3.522 0.703 -1.792 -0.848
H17 0.747 -1.403 2.940 0.547 -3.059 0.735
H18 1.487 -0.828 0.786 -0.527 1.974 0.111
H19 0.666 2.096 1.515 -0.284 0.979 0.323
H20 2.538 0.830 -0.781 -2.622 1.590 1.404
H21 2.235 2.642 -0.588 -1.639 -1.645 0.809
H22 -0.349 2.401 -0.757 0.895 -2.399 0.101
H23 1.180 0.165 -2.720 -0.106 0.186 -0.778
H24 0.281 -1.878 -3.891 1.755 -0.615 -2.579
H25 -2.637 -2.193 -1.019 -1.849 -0.918 0.776
H26 -1.753 -0.136 0.099 -0.411 0.244 -0.813

# O=C1N[C@H](c2ccc([N+](=O)[O-])cc2)[C@H]1CCl

Energy above the relaxed shape: 0.521 eV

atom x y z Fx Fy Fz
O1 1.469 -1.888 3.466 0.058 -0.097 -0.083
C2 1.353 -1.275 2.439 -0.186 -0.396 0.792
N3 1.260 0.059 2.185 0.386 1.195 0.316
C4 1.283 -0.058 0.743 -1.815 -0.833 -0.973
C5 0.048 0.469 0.012 0.642 0.528 -0.879
C6 -1.138 0.748 0.660 1.263 -0.515 1.387
C7 -2.214 1.240 -0.017 -2.764 0.188 1.295
C8 -2.138 1.415 -1.346 1.222 0.179 -3.100
N9 -3.266 1.905 -2.116 -1.841 1.102 -1.134
O10 -4.289 2.148 -1.451 0.850 -0.240 -0.957
O11 -3.189 2.105 -3.372 0.263 -0.692 2.844
C12 -0.957 1.172 -2.087 -1.568 0.248 1.238
C13 0.110 0.731 -1.392 2.539 -1.143 0.863
C14 1.245 -1.651 0.958 2.654 1.956 0.191
C15 2.493 -2.349 0.417 -1.747 -0.995 0.258
Cl16 2.454 -2.353 -1.357 0.084 0.039 -0.224
H17 1.390 0.886 2.785 -0.067 -0.900 -0.492
H18 2.169 0.271 0.216 0.351 0.086 0.172
H19 -1.178 0.596 1.736 -0.159 0.013 -0.189
H20 -3.199 1.422 0.476 1.126 -0.072 -0.366
H21 -0.950 1.332 -3.125 0.039 0.218 -1.071
H22 1.073 0.527 -1.921 -0.936 0.188 0.509
H23 0.340 -2.097 0.692 -1.305 -0.760 -0.544
H24 3.399 -1.895 0.734 0.667 0.470 0.270
H25 2.461 -3.393 0.744 0.245 0.233 -0.124

# Cc1ccc(CN=C=N)cc1

Energy above the relaxed shape: 3.242 eV

atom x y z Fx Fy Fz
C1 0.475 0.627 3.240 -2.356 -1.245 -2.274
C2 0.244 0.495 1.651 1.004 -0.719 1.919
C3 -0.720 1.077 0.920 -3.498 3.723 3.055
C4 -0.759 1.086 -0.457 -3.799 2.384 2.849
C5 0.085 0.323 -1.051 3.891 -0.304 -2.240
C6 -0.046 0.337 -2.460 2.977 -2.616 -4.053
N7 -0.594 -0.913 -2.962 -2.350 -6.245 0.852
C8 -0.843 -2.066 -2.386 1.147 8.143 -1.778
N9 -1.172 -3.024 -1.733 0.859 -1.739 -0.087
C10 1.233 -0.213 -0.403 -6.705 2.813 -1.513
C11 1.153 -0.242 0.870 1.501 0.848 6.343
H12 0.928 1.548 3.489 1.440 0.662 0.042
H13 0.938 -0.310 3.629 -0.253 1.094 -0.140
H14 -0.524 0.816 3.678 0.285 -0.770 -0.057
H15 -1.515 1.754 1.467 1.584 -1.384 -0.959
H16 -1.520 1.719 -0.942 0.470 -0.730 0.030
H17 -0.505 1.149 -2.970 -1.134 0.597 0.248
H18 0.920 0.293 -3.046 -0.191 0.499 1.077
H19 -2.064 -3.013 -1.304 -0.892 -0.095 0.281
H20 1.813 -0.751 -0.911 5.084 -3.958 -4.017
H21 1.970 -0.582 1.446 0.935 -0.957 0.421

# CC(=O)NC/C(CN)=N\O

Energy above the relaxed shape: 0.366 eV

atom x y z Fx Fy Fz
C1 2.423 1.533 0.963 -0.154 0.043 -0.139
C2 1.085 0.861 1.135 0.610 -0.980 1.545
O3 0.885 0.033 2.011 0.453 -0.507 0.732
N4 0.102 1.176 0.329 1.095 4.227 -5.422
C5 -1.161 0.571 0.210 -0.913 -0.932 0.793
C6 -1.209 -0.575 -0.772 0.024 -0.044 -0.099
C7 -1.346 -1.986 -0.271 -0.008 -0.005 0.031
N8 -0.181 -2.467 0.462 -0.008 0.001 -0.022
N9 -1.103 -0.412 -2.036 -0.019 -0.008 0.047
O10 -0.927 0.956 -2.357 0.018 0.021 0.011
H11 3.112 0.820 0.514 -0.010 -0.007 0.002
H12 2.806 1.800 1.943 -0.033 -0.015 0.007
H13 2.372 2.419 0.334 0.015 0.026 -0.020
H14 0.381 1.788 -0.548 -0.835 -1.701 2.531
H15 -1.920 1.302 -0.064 0.133 0.074 0.004
H16 -1.366 0.204 1.213 -0.394 -0.211 0.002
H17 -1.533 -2.639 -1.120 -0.003 -0.009 -0.010
H18 -2.213 -2.042 0.390 0.010 0.005 -0.010
H19 0.062 -1.832 1.215 0.011 0.016 0.016
H20 0.618 -2.497 -0.157 0.004 0.002 0.001
H21 -0.918 0.935 -3.316 0.005 0.007 -0.004

# COC(=S)Cc1ccco1

Energy above the relaxed shape: 4.410 eV

atom x y z Fx Fy Fz
C1 -2.966 0.188 -0.133 -3.168 2.019 1.654
O2 -1.691 -0.296 -0.490 -3.666 3.832 -4.481
C3 -1.054 -1.114 0.193 -6.005 0.243 6.770
S4 -1.597 -1.501 1.680 -0.007 -1.132 1.113
C5 0.141 -1.332 -0.261 11.025 -5.273 -5.794
C6 1.193 -0.292 -0.187 -5.540 -1.162 -3.777
C7 2.100 -0.150 0.689 4.196 3.723 2.012
C8 2.698 1.216 0.413 2.771 -1.621 4.255
C9 2.006 1.545 -0.596 -2.089 7.755 -9.167
O10 1.013 0.755 -1.202 3.100 -1.399 5.227
H11 -3.698 -0.518 0.298 0.840 -0.698 -0.836
H12 -3.001 0.876 0.753 1.248 -0.368 -0.544
H13 -3.587 0.834 -0.864 2.047 -1.474 0.034
H14 0.142 -1.565 -1.441 -0.364 0.166 2.333
H15 0.749 -2.208 0.221 -1.863 1.124 -0.727
H16 2.527 -0.653 1.497 -0.353 -1.466 0.878
H17 3.547 1.821 0.990 -2.225 -1.653 -1.612
H18 2.093 2.538 -1.366 0.052 -2.615 2.659

# CO/N=C\C=C\c1ccc([N+](=O)[O-])cc1

Energy above the relaxed shape: 0.155 eV

atom x y z Fx Fy Fz
C1 -3.183 3.419 -2.611 -0.019 -0.011 -0.019
O2 -2.221 2.526 -2.069 0.002 -0.001 -0.001
N3 -1.232 2.326 -3.024 -0.010 0.017 -0.002
C4 -0.322 1.517 -2.608 0.036 -0.030 0.002
C5 -0.268 0.853 -1.323 -0.095 0.006 0.110
C6 0.744 0.021 -1.017 -2.625 0.543 2.477
C7 0.912 -0.715 0.235 -0.068 0.016 0.060
C8 -0.008 -0.635 1.289 0.041 -0.037 0.023
C9 0.187 -1.352 2.457 -0.018 0.020 -0.023
C10 1.313 -2.156 2.566 -0.008 -0.008 0.010
N11 1.518 -2.923 3.799 0.007 -0.006 0.027
O12 0.686 -2.803 4.687 0.024 -0.005 -0.026
O13 2.509 -3.636 3.864 -0.021 0.015 0.003
C14 2.245 -2.261 1.549 0.024 -0.012 -0.020
C15 2.035 -1.535 0.385 -0.025 0.012 0.008
H16 -2.721 4.372 -2.862 0.003 0.003 0.006
H17 -3.644 2.990 -3.500 0.008 0.005 0.012
H18 -3.927 3.555 -1.833 0.001 0.005 0.000
H19 0.466 1.339 -3.327 0.001 0.005 -0.011
H20 -1.071 1.052 -0.630 -0.002 0.010 -0.017
H21 1.458 -0.123 -1.699 2.764 -0.563 -2.622
H22 -0.885 -0.012 1.198 -0.016 0.015 0.001
H23 -0.513 -1.301 3.276 -0.008 0.001 0.009
H24 3.105 -2.899 1.675 -0.003 0.005 -0.002
H25 2.752 -1.605 -0.421 0.006 0.000 -0.004

# O=C1C[C@H]([C@H]2CO2)CO1

Energy above the relaxed shape: 1.341 eV

atom x y z Fx Fy Fz
O1 -2.291 -1.346 1.122 -17.246 -4.065 3.722
C2 -1.288 -1.131 0.891 20.383 5.086 -4.190
C3 -0.303 0.060 1.332 -1.084 -0.373 0.115
C4 0.848 0.088 0.339 -0.421 -0.179 0.069
C5 0.573 0.953 -0.865 0.017 -0.032 0.004
C6 -0.772 1.279 -1.337 0.030 -0.001 0.004
O7 0.018 2.242 -0.629 -0.028 0.042 -0.014
C8 0.926 -1.386 -0.070 -0.741 -0.038 0.352
O9 -0.412 -1.892 0.038 -0.925 -0.649 -0.117
H10 0.044 -0.166 2.341 -0.022 -0.016 -0.010
H11 -0.882 0.978 1.371 0.090 0.144 0.048
H12 1.783 0.413 0.794 -0.041 0.014 0.043
H13 1.369 0.952 -1.605 -0.022 0.003 0.019
H14 -0.922 1.498 -2.386 -0.009 0.005 -0.012
H15 -1.643 0.921 -0.803 0.029 0.009 -0.008
H16 1.571 -1.959 0.598 0.017 0.037 -0.003
H17 1.250 -1.534 -1.097 -0.026 0.012 -0.023